## Bonds broken and formed (calculated, isolated molecules, 298.15 K, bond dissociation enthalpies in kJ/mol, from a machine-learned potential, ±2 kJ/mol)

CC(=O)NC1C=CC=CC1=O + O -> O=C1C=CC=CC1O + CC(N)=O
Broken: C-N in CC(=O)NC1C=CC=CC1=O 272, O-H in O 496
Formed: C-O in O=C1C=CC=CC1O 269, N-H in CC(N)=O 467
ΔH = 768 - 736 = 32 kJ/mol

CCC1C=CC=CC1=O + O -> CC(O)C1C=CC=CC1=O + [H][H]
Broken: C-H in CCC1C=CC=CC1=O 413, O-H in O 496
Formed: C-O in CC(O)C1C=CC=CC1=O 407, H-H in [H][H] 435
ΔH = 909 - 842 = 67 kJ/mol

N#CC1C=CC=CC1=O + C -> CC#N + O=C1C=CC=CC1
Broken: C-C in N#CC1C=CC=CC1=O 349, C-H in C 438
Formed: C-C in CC#N 512, C-H in O=C1C=CC=CC1 291
ΔH = 787 - 803 = -16 kJ/mol